# Heats of reaction (calculated, isolated molecules, 298.15 K, from a machine-learned potential, ±4 kJ/mol)

reaction,heat of reaction (kJ/mol),ΔG (kJ/mol)
COP(=O)(OC)Oc1cccc(CCl)c1 + O[N+](=O)[O-] (nitric acid) = COP(=O)(OC)Oc1cccc(CCl)c1[N+](=O)[O-] + O (water),-101.3,-92.1
COP(=O)(OC)Oc1cccc(CCl)c1 + C (methane) = CCl (chloromethane) + COP(=O)(OC)Oc1cccc(C)c1,11.9,3.3
COP(=O)(OC)Oc1cccc(CCl)c1 + ClCl (chlorine) = COP(=O)(OCCl)Oc1cccc(CCl)c1 + Cl (hydrogen chloride),-121.4,-115.4
COP(=O)(OC)Oc1cccc(CCl)c1 + O[N+](=O)[O-] (nitric acid) = COP(=O)(OC)Oc1cc(CCl)cc([N+](=O)[O-])c1 + O (water),-122.4,-115.8
COP(=O)(OC)Oc1cccc(CCl)c1 + ClCl (chlorine) = COP(=O)(OC)Oc1cccc(C(Cl)Cl)c1 + Cl (hydrogen chloride),-108.9,-105.4
COP(=O)(OC)Oc1cccc(CCl)c1 + O (water) = COP(=O)(O)OC + Oc1cccc(CCl)c1,-5.2,-14.6
COP(=O)(OC)Oc1cccc(CCl)c1 + ClCl (chlorine) = COP(=O)(OC)Oc1cc(Cl)cc(CCl)c1 + Cl (hydrogen chloride),-120.6,-118.0
COP(=O)(OC)Oc1cccc(CCl)c1 + ClCl (chlorine) = COP(=O)(OC)Oc1cccc(CCl)c1Cl + Cl (hydrogen chloride),-114.7,-110.9
COP(=O)(OC)Oc1cccc(CF)c1 + ClCl (chlorine) = COP(=O)(OCCl)Oc1cccc(CF)c1 + Cl (hydrogen chloride),-119.9,-114.5
COP(=O)(OC)Oc1cccc(CF)c1 + O (water) = COP(=O)(O)OC + Oc1cccc(CF)c1,-5.6,-14.1
COP(=O)(OC)Oc1cccc(CF)c1 + ClCl (chlorine) = COP(=O)(OC)Oc1cc(CF)ccc1Cl + Cl (hydrogen chloride),-114.9,-112.0
COP(=O)(OC)Oc1cccc(CF)c1 + O[N+](=O)[O-] (nitric acid) = COP(=O)(OC)Oc1cc(CF)cc([N+](=O)[O-])c1 + O (water),-122.9,-116.2
COP(=O)(OC)Oc1cccc(CF)c1 + O[N+](=O)[O-] (nitric acid) = COP(=O)(OC)Oc1cccc(CF)c1[N+](=O)[O-] + O (water),-101.3,-92.3
COP(=O)(OC)Oc1cccc(CF)c1 + O (water) = CO (methanol) + COP(=O)(O)Oc1cccc(CF)c1,12.8,8.8
COP(=O)(OC)Oc1cccc(CF)c1 + ClCl (chlorine) = COP(=O)(OC)Oc1cccc(C(F)Cl)c1 + Cl (hydrogen chloride),-127.5,-123.2
COP(=O)(OC)Oc1cccc(CF)c1 + C (methane) = CF (fluoromethane) + COP(=O)(OC)Oc1cccc(C)c1,15.9,8.8
COP(=O)(OC)Oc1cccc(CSC)c1 + C (methane) = COP(=O)(OC)Oc1cccc(C)c1 + CSC (dimethyl sulfide),15.4,4.3
COP(=O)(OC)Oc1cccc(CSC)c1 + ClCl (chlorine) = COP(=O)(OC)Oc1cccc(CSCCl)c1 + Cl (hydrogen chloride),-117.0,-111.4
COP(=O)(OC)Oc1cccc(CSC)c1 + O (water) = CO (methanol) + COP(=O)(O)Oc1cccc(CSC)c1,11.7,8.0
COP(=O)(OC)Oc1cccc(CSC)c1 + OO (hydrogen peroxide) = COP(=O)(OC)Oc1cccc(CS(C)=O)c1 + O (water),-220.4,-211.7
COP(=O)(OC)Oc1cccc(CSC)c1 + O (water) = COP(=O)(O)OC + CSCc1cccc(O)c1,-6.3,-15.2
COP(=O)(OC)Oc1cccc(CSC)c1 + ClCl (chlorine) = COP(=O)(OC)Oc1cc(Cl)cc(CSC)c1 + Cl (hydrogen chloride),-124.6,-120.6
COP(=O)(OC)Oc1cccc(CSC)c1 + O[N+](=O)[O-] (nitric acid) = COP(=O)(OC)Oc1cc(CSC)ccc1[N+](=O)[O-] + O (water),-109.4,-100.6
COP(=O)(OC)Oc1cccc(CSC)c1 + ClCl (chlorine) = COP(=O)(OC)Oc1cccc(C(Cl)SC)c1 + Cl (hydrogen chloride),-116.4,-112.4
COP(=O)(OC)Oc1cccc(C[N+](=O)[O-])c1 + ClCl (chlorine) = COP(=O)(OCCl)Oc1cccc(C[N+](=O)[O-])c1 + Cl (hydrogen chloride),-124.6,-119.0
COP(=O)(OC)Oc1cccc(C[N+](=O)[O-])c1 + ClCl (chlorine) = COP(=O)(OC)Oc1cccc(C(Cl)[N+](=O)[O-])c1 + Cl (hydrogen chloride),-99.5,-95.9
COP(=O)(OC)Oc1cccc(C[N+](=O)[O-])c1 + 3 [H][H] (hydrogen) = COP(=O)(OC)Oc1cccc(CN)c1 + 2 O (water),-433.6,-421.4
COP(=O)(OC)Oc1cccc(C[N+](=O)[O-])c1 + O[N+](=O)[O-] (nitric acid) = COP(=O)(OC)Oc1cc(C[N+](=O)[O-])cc([N+](=O)[O-])c1 + O (water),-119.0,-112.3
COP(=O)(OC)Oc1cccc(C[N+](=O)[O-])c1 + C (methane) = COP(=O)(OC)Oc1cccc(C)c1 + C[N+](=O)[O-] (nitromethane),11.5,-3.6
COP(=O)(OC)Oc1cccc(C[N+](=O)[O-])c1 + ClCl (chlorine) = COP(=O)(OC)Oc1cc(Cl)cc(C[N+](=O)[O-])c1 + Cl (hydrogen chloride),-117.5,-114.7
COP(=O)(OC)Oc1cccc(C[N+](=O)[O-])c1 + ClCl (chlorine) = COP(=O)(OC)Oc1cc(C[N+](=O)[O-])ccc1Cl + Cl (hydrogen chloride),-114.6,-112.5
COP(=O)(OC)Oc1cccc(C[N+](=O)[O-])c1 + O (water) = COP(=O)(O)OC + O=[N+]([O-])Cc1cccc(O)c1,-5.6,-15.0
COP(=O)(OC)c1cccc(C)c1 + O[N+](=O)[O-] (nitric acid) = COP(=O)(OC)c1cccc(C)c1[N+](=O)[O-] + O (water),-104.8,-97.0
COP(=O)(OC)c1cccc(C)c1 + O (water) = CO (methanol) + COP(=O)(O)c1cccc(C)c1,13.5,9.3
COP(=O)(OC)c1cccc(C)c1 + ClCl (chlorine) = COP(=O)(OC)c1cccc(CCl)c1 + Cl (hydrogen chloride),-112.9,-108.3
COP(=O)(OC)c1cccc(C)c1 + O[N+](=O)[O-] (nitric acid) = COP(=O)(OC)c1ccc([N+](=O)[O-])c(C)c1 + O (water),-116.1,-107.2
COP(=O)(OC)c1cccc(C)c1 + ClCl (chlorine) = COP(=O)(OCCl)c1cccc(C)c1 + Cl (hydrogen chloride),-116.2,-112.8
COP(=O)(OC)c1cccc(C)c1 + ClCl (chlorine) = COP(=O)(OC)c1cc(C)cc(Cl)c1 + Cl (hydrogen chloride),-122.3,-120.1
COP(=O)(OC)c1cccc(C)c1 + ClCl (chlorine) = COP(=O)(OC)c1cccc(C)c1Cl + Cl (hydrogen chloride),-116.0,-110.5
COP(=O)(OC)c1cccc(CC(=O)O)c1 + ClCl (chlorine) = COP(=O)(OC)c1ccc(Cl)c(CC(=O)O)c1 + Cl (hydrogen chloride),-125.1,-121.7
COP(=O)(OC)c1cccc(CC(=O)O)c1 + O (water) = CO (methanol) + COP(=O)(O)c1cccc(CC(=O)O)c1,13.4,7.8
COP(=O)(OC)c1cccc(CC(=O)O)c1 = COP(=O)(OC)c1cccc(C)c1 + O=C=O (carbon dioxide),-33.7,-81.7
COP(=O)(OC)c1cccc(CC(=O)O)c1 + ClCl (chlorine) = COP(=O)(OC)c1cccc(CC(=O)O)c1Cl + Cl (hydrogen chloride),-115.4,-111.6
COP(=O)(OC)c1cccc(CC(=O)O)c1 + O[N+](=O)[O-] (nitric acid) = COP(=O)(OC)c1cccc(CC(=O)O)c1[N+](=O)[O-] + O (water),-98.5,-91.5
COP(=O)(OC)c1cccc(CC(=O)O)c1 + C (methane) = CCc1cccc(P(=O)(OC)OC)c1 + O=CO (formic acid),35.3,25.9
COP(=O)(OC)c1cccc(CC(=O)O)c1 + O[N+](=O)[O-] (nitric acid) = COP(=O)(OC)c1cc(CC(=O)O)ccc1[N+](=O)[O-] + O (water),-102.7,-94.2
COP(=O)(OC)c1cccc(CC(=O)O)c1 + CN (methylamine) = CNC(=O)Cc1cccc(P(=O)(OC)OC)c1 + O (water),-32.6,-29.5